Relaxed molecules: computed positions (Å); atoms in no particular order

| atom | x (Å) | y (Å) | z (Å) |
| --- | --- | --- | --- |
| H1 | -2.887 | 1.812 | -3.076 |
| H2 | -0.474 | 0.340 | -7.245 |
| H3 | -2.855 | 2.142 | -0.693 |
| H4 | -0.040 | -2.226 | 3.303 |
| H5 | 2.311 | -0.560 | 0.899 |
| C6 | -1.162 | 0.119 | -5.266 |
| C7 | -1.511 | 1.285 | 0.662 |
| H8 | 0.152 | -1.042 | 4.599 |
| H9 | 1.714 | 0.944 | 4.285 |
| C10 | 2.196 | 0.401 | 3.471 |
| H11 | 1.486 | -2.128 | 4.195 |
| H12 | 1.226 | -1.941 | 1.118 |
| H13 | 2.609 | 1.130 | 2.774 |
| H14 | -0.487 | 0.853 | 3.059 |
| C15 | 0.665 | -1.543 | 3.777 |
| C16 | 0.044 | 0.310 | 2.280 |
| C17 | -2.002 | 1.482 | -0.582 |
| H18 | 2.732 | -1.845 | 2.033 |
| H19 | -1.423 | -1.115 | -6.953 |
| C20 | -0.681 | -0.447 | -6.522 |
| H21 | -1.995 | 1.797 | 1.486 |
| H22 | 0.235 | -1.013 | -6.363 |
| C23 | 1.198 | -0.524 | 2.765 |
| C24 | -1.554 | 0.583 | -4.220 |
| C25 | -0.382 | 0.447 | 1.015 |
| C26 | -2.036 | 1.145 | -3.007 |
| C27 | 1.904 | -1.258 | 1.633 |
| H28 | 3.019 | -0.180 | 3.891 |
| H29 | -0.643 | 0.225 | -1.744 |
| C30 | -1.493 | 0.893 | -1.797 |
| H31 | 0.128 | -0.082 | 0.220 |

SMILES: CC#C/C=C/C=C\C=C\C(C)(C)C

| atom | x (Å) | y (Å) | z (Å) |
| --- | --- | --- | --- |
| C1 | 2.848 | -0.426 | -0.518 |
| H2 | -2.366 | -1.691 | -0.181 |
| H3 | -2.253 | -1.301 | 1.547 |
| C4 | -2.395 | -0.877 | 0.556 |
| F5 | 2.386 | -0.543 | -1.780 |
| H6 | -3.378 | -0.412 | 0.514 |
| F7 | 2.643 | -1.629 | 0.053 |
| C8 | -1.571 | 0.733 | -1.012 |
| C9 | 0.951 | 0.681 | 0.623 |
| H10 | -1.520 | -0.014 | -1.814 |
| H11 | 2.867 | 1.532 | 0.462 |
| C12 | 2.230 | 0.693 | 0.233 |
| H13 | -2.545 | 1.219 | -1.047 |
| O14 | 0.441 | 1.716 | 1.315 |
| N15 | -1.376 | 0.128 | 0.300 |
| C16 | -0.037 | -0.441 | 0.401 |
| H17 | -0.803 | 1.483 | -1.192 |
| H18 | -0.518 | 1.536 | 1.352 |
| F19 | 4.171 | -0.258 | -0.610 |
| H20 | 0.234 | -1.039 | -0.474 |
| H21 | -0.008 | -1.095 | 1.274 |

SMILES: CN(C)C/C(O)=C\C(F)(F)F

| atom | x (Å) | y (Å) | z (Å) |
| --- | --- | --- | --- |
| O1 | 1.366 | -2.122 | -1.251 |
| O2 | -0.661 | -1.504 | -1.989 |
| H3 | -0.944 | 2.907 | 1.521 |
| H4 | 1.315 | 2.700 | 0.725 |
| H5 | 0.785 | -1.009 | 0.914 |
| H6 | 0.532 | 1.261 | 2.497 |
| C7 | 0.193 | -1.477 | -1.140 |
| C8 | -0.399 | 0.679 | 0.021 |
| H9 | 1.358 | -2.563 | -2.109 |
| N10 | -1.261 | -0.384 | 0.573 |
| H11 | -0.618 | 0.976 | -1.000 |
| C12 | 0.083 | -0.735 | 0.140 |
| Si13 | 0.154 | 1.959 | 1.257 |
| H14 | -1.903 | -0.687 | -0.156 |

SMILES: O=C(O)[C@@H]1N[C@H]1[SiH3]

| atom | x (Å) | y (Å) | z (Å) |
| --- | --- | --- | --- |
| C1 | -1.359 | -0.570 | -0.660 |
| C2 | -1.297 | 0.141 | 0.666 |
| H3 | -1.621 | 2.833 | 2.059 |
| H4 | -2.289 | 0.542 | 0.877 |
| C5 | 1.544 | -1.935 | -2.415 |
| C6 | 0.186 | -1.327 | -2.267 |
| H7 | 1.796 | -2.002 | -3.467 |
| H8 | -1.047 | -0.570 | 1.456 |
| H9 | 0.064 | 3.140 | 2.471 |
| H10 | 2.162 | 1.489 | 1.484 |
| H11 | 1.209 | 0.157 | 2.172 |
| H12 | 1.536 | -2.929 | -1.971 |
| H13 | -0.719 | 1.649 | 3.028 |
| C14 | 1.408 | 0.733 | 1.266 |
| O15 | -0.582 | -1.071 | -3.149 |
| H16 | 1.801 | 0.066 | 0.502 |
| P17 | -0.107 | 1.563 | 0.643 |
| H18 | -1.686 | 0.070 | -1.474 |
| O19 | -0.083 | -1.094 | -0.947 |
| H20 | 2.282 | -1.339 | -1.882 |
| C21 | -0.650 | 2.362 | 2.204 |
| Cl22 | -2.546 | -1.913 | -0.595 |

SMILES: CC(=O)O[C@@H](Cl)CP(C)C